Bond dissociation enthalpies, calculated (gas phase, 298.15 K, some bonds left out, ±2 kJ/mol):

COC1CCNC1NN

bond: radicals formed; bond dissociation enthalpy (kJ/mol)
- C-O: [CH3] + NNC1NCCC1[O]; 346.4
- C-O: C[O] + NNC1[CH]CCN1; 354.9
- C-N: COC1[CH]NCC1 + [NH]N; 261.6
- N-N: COC1CCNC1[NH] + [NH2]; 277.6
- C-H: [CH2]OC1CCNC1NN + [H]; 401.1
- C-H: CO[C]1CCNC1NN + [H]; 394.1
- C-H: COC1[CH]CNC1NN + [H]; 410.4
- C-H: COC1C[CH]NC1NN + [H]; 385.3
- N-H: COC1CC[N]C1NN + [H]; 397.8
- C-H: COC1CCN[C]1NN + [H]; 382.7
- N-H: COC1CCNC1[N]N + [H]; 329.8
- N-H: COC1CCNC1N[NH] + [H]; 341.6

CC(=O)c1cc2ccc(C(C)(C)C)cc2o1

- C-C: [CH3] + CC(C)(C)c1ccc2cc([C]=O)oc2c1; 363.9
- C-C: C[C]=O + CC(C)(C)c1ccc2c[c]oc2c1; 443.6
- C-C: CC(=O)c1cc2cc[c]cc2o1 + C[C](C)C; 414.2
- C-C: C[C](C)c1ccc2cc(C(C)=O)oc2c1 + [CH3]; 313.1
- C-H: [CH2]C(=O)c1cc2ccc(C(C)(C)C)cc2o1 + [H]; 401.4
- C-H: CC(=O)c1[c]c2ccc(C(C)(C)C)cc2o1 + [H]; 506.2
- C-H: CC(=O)c1cc2[c]cc(C(C)(C)C)cc2o1 + [H]; 474.6
- C-H: CC(=O)c1cc2c[c]c(C(C)(C)C)cc2o1 + [H]; 468.5
- C-H: [CH2]C(C)(C)c1ccc2cc(C(C)=O)oc2c1 + [H]; 427.7
- C-H: CC(=O)c1cc2ccc(C(C)(C)C)[c]c2o1 + [H]; 476.6

COC1CC1C=COC(F)(F)F

- C-O: C[O] + FC(F)(F)OC=CC1[CH]C1; 398.3
- C-C: COC1[CH]C1 + [CH]=COC(F)(F)F; 481.5
- C-O: [CH]=CC1CC1OC + [O]C(F)(F)F; 462.4
- C-O: COC1CC1C=C[O] + F[C](F)F; 314.5
- C-F: COC1CC1C=CO[C](F)F + [F]; 535.0
- C-H: [CH2]OC1CC1C=COC(F)(F)F + [H]; 406.4
- C-H: CO[C]1CC1C=COC(F)(F)F + [H]; 428.4
- C-H: COC1[CH]C1C=COC(F)(F)F + [H]; 457.6
- C-H: COC1C[C]1C=COC(F)(F)F + [H]; 406.9
- C-H: COC1CC1[C]=COC(F)(F)F + [H]; 458.8
- C-H: COC1CC1C=[C]OC(F)(F)F + [H]; 473.0

C=CCNC(=O)c1cccc(S(C)(=O)=O)c1

- C-C: [CH]=C + [CH2]NC(=O)c1cccc(S(C)(=O)=O)c1; 390.6
- C-N: [CH2]C=C + CS(=O)(=O)c1cccc(C([NH])=O)c1; 337.1
- C-N: C=CC[NH] + CS(=O)(=O)c1cccc([C]=O)c1; 410.4
- C-C: C=CCN[C]=O + CS(=O)(=O)c1c[c]ccc1; 425.0
- C-S: C=CCNC(=O)c1c[c]ccc1 + C[S](=O)=O; 347.6
- C-S: C=CCNC(=O)c1cccc([S](=O)=O)c1 + [CH3]; 301.6
- C-H: [CH]=CCNC(=O)c1cccc(S(C)(=O)=O)c1 + [H]; 464.5
- C-H: C=[C]CNC(=O)c1cccc(S(C)(=O)=O)c1 + [H]; 457.6
- C-H: C=C[CH]NC(=O)c1cccc(S(C)(=O)=O)c1 + [H]; 331.5
- N-H: C=CC[N]C(=O)c1cccc(S(C)(=O)=O)c1 + [H]; 449.2
- C-H: C=CCNC(=O)c1[c]ccc(S(C)(=O)=O)c1 + [H]; 469.2
- C-H: C=CCNC(=O)c1c[c]cc(S(C)(=O)=O)c1 + [H]; 474.2
- C-H: C=CCNC(=O)c1cc[c]c(S(C)(=O)=O)c1 + [H]; 478.9
- C-H: [CH2]S(=O)(=O)c1cccc(C(=O)NCC=C)c1 + [H]; 436.0
- C-H: C=CCNC(=O)c1[c]c(S(C)(=O)=O)ccc1 + [H]; 471.5

O=C(OC[N+](=O)[O-])C(O)Br

- C-O: O=[C]C(O)Br + [O]C[N+](=O)[O-]; 415.7
- C-C: O=[C]OC[N+](=O)[O-] + O[CH]Br; 379.4
- C-O: O=C([CH]Br)OC[N+](=O)[O-] + [OH]; 378.3
- C-Br: O=C([CH]O)OC[N+](=O)[O-] + [Br]; 225.5
- C-H: O=C(O[CH][N+](=O)[O-])C(O)Br + [H]; 423.4
- C-H: O=C(OC[N+](=O)[O-])[C](O)Br + [H]; 374.8
- O-H: [O]C(Br)C(=O)OC[N+](=O)[O-] + [H]; 468.2
- C-N: [CH2]OC(=O)C(O)Br + O=[N+][O-]; 241.1

CS(=O)(=O)CC=CC(=O)CS

- C-S: [CH3] + O=C(C=CC[S](=O)=O)CS; 307.0
- C-S: C[S](=O)=O + [CH2]C=CC(=O)CS; 228.3
- C-C: [CH2]S(C)(=O)=O + [CH]=CC(=O)CS; 437.4
- C-C: [CH]=CCS(C)(=O)=O + O=[C]CS; 404.2
- C-C: CS(=O)(=O)CC=C[C]=O + [CH2]S; 325.2
- C-S: [CH2]C(=O)C=CCS(C)(=O)=O + [SH]; 283.6
- C-H: [CH2]S(=O)(=O)CC=CC(=O)CS + [H]; 436.9
- C-H: CS(=O)(=O)[CH]C=CC(=O)CS + [H]; 362.4
- C-H: CS(=O)(=O)C[C]=CC(=O)CS + [H]; 456.2
- C-H: CS(=O)(=O)CC=[C]C(=O)CS + [H]; 454.5
- C-H: CS(=O)(=O)CC=CC(=O)[CH]S + [H]; 335.4
- S-H: CS(=O)(=O)CC=CC(=O)C[S] + [H]; 367.2

COc1nnn[nH]1

- C-O: [CH3] + [O]c1nnn[nH]1; 289.5
- C-O: C[O] + [c]1nnn[nH]1; 472.3
- C-H: [CH2]Oc1nnn[nH]1 + [H]; 421.1
- N-H: COC1=NN=N[N]1 + [H]; 423.9

FC(F)(F)c1ccc(C(F)(F)F)s1

- C-F: [F] + F[C](F)c1ccc(C(F)(F)F)s1; 486.7
- C-C: F[C](F)F + FC(F)(F)c1cc[c]s1; 469.4
- C-H: FC(F)(F)c1[c]cc(C(F)(F)F)s1 + [H]; 492.7